Calculated torsional profiles (gas phase, the rest relaxed at each angle, atoms numbered as in the SMILES, hydrogens last, machine-learned potential, ±0.4 kJ/mol)

**Clc1ccc([C@@H]2CC=CCC2)cc1**

C4-C5-C6-C7 angle (degrees)	relative energy (kJ/mol)
0	2.2
60	5.3
120	12.3
180	2.2
240	5.1
300	12.0

**Fc1ccc(C2=NCCO2)cc1**

C4-C5-C6-N7 angle (degrees)	relative energy (kJ/mol)
0	0.0
60	16.8
120	16.5
180	0.0
240	16.5
300	16.8

**CCCS(C)(=O)=O**

C1-C2-C3-S4 angle (degrees)	relative energy (kJ/mol)
0	22.9
60	3.6
120	10.1
180	0.0
240	10.1
300	3.6

**CS(=O)(=O)C=C=Cc1ccco1**

C1-S2-C5-C6 angle (degrees)	relative energy (kJ/mol)
0	2.5
60	2.2
120	1.4
180	16.0
240	1.4
300	2.2

**C/N=C(/C[SiH3])OC**

N2-C3-C4-Si5 angle (degrees)	relative energy (kJ/mol)
0	0.0
60	11.8
120	12.8
180	41.7
240	12.8
300	11.8